**Geometry (calculated, isolated molecules, Å, at the energy minimum)**

**CS[C@@H]1CN1c1ccco1, C7H9NOS**

19
CS[C@@H]1CN1c1ccco1
C 0.13 2.29 2.10
S 1.33 1.01 2.50
C 0.76 -0.22 1.36
C 1.73 -1.05 0.61
N 1.02 0.02 -0.07
C -0.00 -0.38 -0.93
C -0.19 -1.45 -1.74
C -1.43 -1.21 -2.43
C -1.89 -0.02 -1.97
O -1.02 0.50 -1.05
H 0.22 2.56 1.05
H 0.37 3.15 2.72
H -0.88 1.96 2.32
H -0.19 -0.67 1.58
H 2.79 -0.86 0.74
H 1.44 -2.07 0.39
H 0.48 -2.29 -1.86
H -1.90 -1.84 -3.16
H -2.77 0.56 -2.17

Rotational constants (GHz): 2.720, 0.694, 0.572

**CS[C@@H]1CN1c1ccncc1, C8H10N2S**

21
CS[C@@H]1CN1c1ccncc1
C 3.01 0.60 1.15
S 1.88 1.84 1.82
C 0.49 1.50 0.78
C -0.88 1.53 1.35
N -0.25 0.26 1.01
C -0.72 -0.44 -0.11
C 0.15 -0.89 -1.09
C -0.36 -1.65 -2.14
N -1.65 -1.98 -2.28
C -2.47 -1.54 -1.32
C -2.07 -0.78 -0.23
H 3.92 0.65 1.74
H 3.25 0.82 0.11
H 2.57 -0.39 1.24
H 0.59 1.80 -0.26
H -1.68 1.88 0.70
H -1.00 1.72 2.41
H 1.21 -0.67 -1.04
H 0.30 -2.01 -2.92
H -3.51 -1.81 -1.43
H -2.79 -0.46 0.51

Rotational constants (GHz): 2.398, 0.536, 0.454

**CSN1CC1, C3H7NS**

12
CSN1CC1
C 1.22 1.14 -1.39
S -0.47 0.59 -1.12
N -0.33 0.29 0.57
C -1.46 -0.52 1.07
C -0.12 -1.13 0.93
H 1.92 0.32 -1.23
H 1.28 1.48 -2.42
H 1.45 1.96 -0.72
H -2.21 -0.81 0.35
H -1.83 -0.23 2.04
H 0.50 -1.27 1.81
H 0.04 -1.82 0.11

Rotational constants (GHz): 9.877, 2.784, 2.435